Molecules relaxed and distorted, calculated positions (Å). Atoms in the order of the SMILES, hydrogens last

C=CO[C@H](C#CC)/C=C/CC(=O)O

6.504 eV higher:
atom  x (Å)   y (Å)   z (Å)
C1    -2.980  -0.245  -2.005
C2    -2.888  0.815   -1.549
O3    -1.975  1.211   -0.601
C4    -0.839  0.145   -0.396
C5    -1.339  -0.949  0.292
C6    -1.271  -2.044  0.793
C7    -1.886  -3.331  1.811
C8    0.309   0.803   0.285
C9    1.533   1.204   -0.355
C10   2.642   1.850   0.445
C11   3.900   1.116   0.363
O12   4.125   0.182   -0.271
O13   4.762   1.583   1.325
H14   -2.372  -0.994  -2.113
H15   -3.885  -0.365  -2.781
H16   -3.737  1.694   -1.488
H17   -0.489  -0.020  -1.484
H18   -1.066  -3.910  1.544
H19   -1.990  -3.036  2.594
H20   -2.784  -3.562  1.226
H21   0.019   1.197   1.243
H22   1.705   0.850   -1.268
H23   2.788   2.850   0.020
H24   2.351   2.016   1.521
H25   5.524   1.088   1.120

Relaxed:
atom  x (Å)   y (Å)   z (Å)
C1    -3.039  -0.249  -2.154
C2    -2.913  0.842   -1.400
O3    -1.916  1.153   -0.532
C4    -0.831  0.228   -0.451
C5    -1.218  -0.997  0.258
C6    -1.505  -1.997  0.868
C7    -1.865  -3.207  1.599
C8    0.277   0.933   0.269
C9    1.470   1.146   -0.278
C10   2.588   1.837   0.433
C11   3.875   1.056   0.379
O12   4.101   0.117   -0.335
O13   4.789   1.562   1.231
H14   -2.348  -1.076  -2.131
H15   -3.895  -0.317  -2.807
H16   -3.642  1.640   -1.420
H17   -0.505  -0.021  -1.465
H18   -1.071  -3.947  1.527
H19   -2.029  -2.986  2.652
H20   -2.776  -3.643  1.194
H21   0.056   1.251   1.281
H22   1.674   0.804   -1.286
H23   2.800   2.807   -0.025
H24   2.339   2.035   1.475
H25   5.587   1.029   1.119

COC(CCCl)(OC)c1ccc(C)cc1

2.036 eV higher:
atom  x (Å)   y (Å)   z (Å)
C1    1.692   -2.816  -1.026
O2    1.099   -1.527  -1.001
C3    0.607   -1.120  0.255
C4    -0.426  -2.098  0.815
C5    -1.585  -2.299  -0.136
Cl6   -2.726  -3.506  0.525
O7    1.940   -1.099  1.513
C8    2.716   -0.238  0.914
C9    0.004   0.261   0.057
C10   -0.385  0.990   1.180
C11   -0.968  2.241   1.043
C12   -1.180  2.800   -0.218
C13   -1.785  4.167   -0.366
C14   -0.787  2.066   -1.334
C15   -0.199  0.811   -1.203
H16   2.199   -2.894  -1.982
H17   0.943   -3.607  -0.956
H18   2.413   -2.934  -0.218
H19   -0.787  -1.706  1.764
H20   0.062   -3.048  1.026
H21   -1.256  -2.674  -1.101
H22   -2.146  -1.383  -0.286
H23   3.440   -0.366  1.713
H24   2.394   0.803   0.877
H25   3.172   -0.502  -0.040
H26   -0.218  0.576   2.167
H27   -1.267  2.793   1.926
H28   -2.344  4.250   -1.297
H29   -1.011  4.935   -0.376
H30   -2.461  4.390   0.460
H31   -0.942  2.479   -2.324
H32   0.101   0.257   -2.079

Relaxed:
atom  x (Å)   y (Å)   z (Å)
C1    1.692   -2.816  -1.026
O2    1.099   -1.527  -1.001
C3    0.607   -1.120  0.255
C4    -0.426  -2.098  0.815
C5    -1.585  -2.299  -0.136
Cl6   -2.726  -3.506  0.525
O7    1.632   -1.103  1.223
C8    2.716   -0.238  0.914
C9    0.004   0.261   0.057
C10   -0.385  0.990   1.180
C11   -0.968  2.241   1.043
C12   -1.180  2.800   -0.218
C13   -1.785  4.167   -0.366
C14   -0.787  2.066   -1.334
C15   -0.199  0.811   -1.203
H16   2.199   -2.894  -1.982
H17   0.943   -3.607  -0.956
H18   2.413   -2.934  -0.218
H19   -0.787  -1.706  1.764
H20   0.062   -3.048  1.026
H21   -1.256  -2.674  -1.101
H22   -2.146  -1.383  -0.286
H23   3.440   -0.366  1.713
H24   2.394   0.803   0.877
H25   3.172   -0.502  -0.040
H26   -0.218  0.576   2.167
H27   -1.267  2.793   1.926
H28   -2.344  4.250   -1.297
H29   -1.011  4.935   -0.376
H30   -2.461  4.390   0.460
H31   -0.942  2.479   -2.324
H32   0.101   0.257   -2.079

CP(C)C[C@H]([SiH3])N=O

Relaxed:
atom  x (Å)   y (Å)   z (Å)
C1    -1.930  -1.362  -0.405
P2    -1.642  -0.105  0.906
C3    -1.901  1.410   -0.095
C4    0.205   -0.175  1.036
C5    1.018   0.139   -0.214
Si6   2.757   -0.631  -0.127
N7    1.260   1.567   -0.492
O8    1.131   2.304   0.459
H9    -2.994  -1.385  -0.631
H10   -1.389  -1.155  -1.330
H11   -1.646  -2.349  -0.037
H12   -1.311  1.420   -1.015
H13   -1.653  2.293   0.491
H14   -2.956  1.463   -0.361
H15   0.505   0.510   1.828
H16   0.429   -1.183  1.394
H17   0.581   -0.249  -1.138
H18   3.430   -0.107  1.075
H19   3.537   -0.318  -1.336
H20   2.566   -2.088  -0.009

0.499 eV higher:
atom  x (Å)   y (Å)   z (Å)
C1    -1.933  -1.346  -0.370
P2    -1.659  -0.134  0.897
C3    -1.924  1.381   -0.075
C4    0.225   -0.213  1.050
C5    0.983   0.169   -0.226
Si6   2.732   -0.639  -0.083
N7    1.259   1.597   -0.526
O8    1.159   2.313   0.414
H9    -2.970  -1.409  -0.649
H10   -1.389  -1.112  -1.373
H11   -1.628  -2.345  -0.054
H12   -1.323  1.442   -1.016
H13   -1.626  2.323   0.512
H14   -2.962  1.433   -0.383
H15   0.469   0.533   1.820
H16   0.387   -1.192  1.376
H17   0.591   -0.254  -1.104
H18   3.416   -0.127  1.088
H19   3.562   -0.310  -1.380
H20   2.568   -2.083  -0.011